## Electron affinities of radicals, computed (isolated molecules, 298.15 K, machine-learned potential, ±0.5 kcal/mol)

radical: anion; electron affinity (kcal/mol)
[CH2]C(=O)NC=C(O)CF: [CH2-]C(=O)NC=C(O)CF; 50.7
CC(=O)[N]C=C(O)CF: CC(=O)[N-]C=C(O)CF; 58.4
CC(=O)NC=C([O])CF: CC(=O)NC=C([O-])CF; 47.3
[CH2]C(=O)NCC(O)=CC1CCC1: [CH2-]C(=O)NCC(O)=CC1CCC1; 51.1
CC(=O)[N]CC(O)=CC1CCC1: CC(=O)[N-]CC(O)=CC1CCC1; 76.9
CC(=O)NCC([O])=CC1CCC1: CC(=O)NCC([O-])=CC1CCC1; 52.2
[CH2]C(=O)NCC(O)=CO: [CH2-]C(=O)NCC(O)=CO; 52.2
CC(=O)NCC([O])=CO: CC(=O)NCC([O-])=CO; 44.8
CC(=O)NCC(O)=C[O]: CC(=O)NCC(O)=C[O-]; 42.3
[CH2]C(=O)OC=C(O)Cc1ccncc1: [CH2-]C(=O)OC=C(O)Cc1ccncc1; 58.6
CC(=O)OC=C([O])Cc1ccncc1: CC(=O)OC=C([O-])Cc1ccncc1; 52.1
[CH2]C(=O)OCC(O)=CC1CCC1: [CH2-]C(=O)OCC(O)=CC1CCC1; 56.9
CC(=O)OCC([O])=CC1CCC1: CC(=O)OCC([O-])=CC1CCC1; 47.9
CC(C)(C)C=C([O])Cc1ccc(N)cc1: CC(C)(C)C=C([O-])Cc1ccc(N)cc1; 45.3
CC(C)(C)C=C(O)Cc1ccc([NH])cc1: CC(C)(C)C=C(O)Cc1ccc([NH-])cc1; 45.3
CC(C)(C)CC([O])=CS(C)(=O)=O: CC(C)(C)CC([O-])=CS(C)(=O)=O; 74.2
[CH2]S(=O)(=O)C=C(O)CC(C)(C)C: [CH2-]S(=O)(=O)C=C(O)CC(C)(C)C; 56.0
CC(C)CC([O])=CC(C)(C)C: CC(C)CC([O-])=CC(C)(C)C; 44.8